## Deprotonation enthalpies (calculated, gas phase, 298.15 K, ±0.02 eV)

### O=C1CC(B(O)O)C(=O)N1

| ion formed | atom | deprotonation enthalpy (eV) |
| --- | --- | --- |
| O=C1CC(B(O)O)C(=O)[N-]1 | N | 14.591 |
| O=C1C[C-](B(O)O)C(=O)N1 | C | 14.708 |
| O=C1CC(B([O-])O)C(=O)N1 | O | 15.023 |
| O=C1[CH-]C(B(O)O)C(=O)N1 | C | 15.349 |

### O=C1CC(Br)C(=O)N1

| ion formed | atom | deprotonation enthalpy (eV) |
| --- | --- | --- |
| O=C1CC(Br)C(=O)[N-]1 | N | 14.487 |
| O=C1C[C-](Br)C(=O)N1 | C | 15.162 |

### O=C1CC(C(=O)O)C(=O)N1

| ion formed | atom | deprotonation enthalpy (eV) |
| --- | --- | --- |
| O=C1CC(C(=O)O)C(=O)[N-]1 | N | 14.100 |
| O=C1C[C-](C(=O)O)C(=O)N1 | C | 14.119 |
| O=C1CC(C(=O)[O-])C(=O)N1 | O | 14.332 |
| O=C1[CH-]C(C(=O)O)C(=O)N1 | C | 15.052 |

### O=C1CC(C2CC2)C(=O)N1

| ion formed | atom | deprotonation enthalpy (eV) |
| --- | --- | --- |
| O=C1CC(C2CC2)C(=O)[N-]1 | N | 14.807 |
| O=C1C[C-](C2CC2)C(=O)N1 | C | 15.468 |
| O=C1[CH-]C(C2CC2)C(=O)N1 | C | 15.477 |

### O=C1CC(C2CCC2)C(=O)N1

| ion formed | atom | deprotonation enthalpy (eV) |
| --- | --- | --- |
| O=C1CC(C2CCC2)C(=O)[N-]1 | N | 14.833 |
| O=C1C[C-](C2CCC2)C(=O)N1 | C | 15.472 |
| O=C1[CH-]C(C2CCC2)C(=O)N1 | C | 15.508 |

### O=C1CC(C2CO2)C(=O)N1

| ion formed | atom | deprotonation enthalpy (eV) |
| --- | --- | --- |
| O=C1CC(C2CO2)C(=O)[N-]1 | N | 14.690 |
| O=C1C[C-](C2CO2)C(=O)N1 | C | 15.161 |
| O=C1[CH-]C(C2CO2)C(=O)N1 | C | 15.393 |

### O=C1CC(CO)C(=O)N1

| ion formed | atom | deprotonation enthalpy (eV) |
| --- | --- | --- |
| O=C1CC(CO)C(=O)[N-]1 | N | 14.531 |
| O=C1[CH-]C(CO)C(=O)N1 | C | 15.292 |
| O=C1C[C-](CO)C(=O)N1 | C | 15.301 |
| O=C1CC(C[O-])C(=O)N1 | O | 15.635 |

### O=C1CC(Cl)C(=O)N1

| ion formed | atom | deprotonation enthalpy (eV) |
| --- | --- | --- |
| O=C1CC(Cl)C(=O)[N-]1 | N | 14.498 |
| O=C1C[C-](Cl)C(=O)N1 | C | 15.181 |

### O=C1CC(F)C(=O)N1

| ion formed | atom | deprotonation enthalpy (eV) |
| --- | --- | --- |
| O=C1CC(F)C(=O)[N-]1 | N | 14.549 |
| O=C1[CH-]C(F)C(=O)N1 | C | 15.071 |
| O=C1C[C-](F)C(=O)N1 | C | 15.544 |

### O=C1CC(OC(F)(F)F)C(=O)N1

| ion formed | atom | deprotonation enthalpy (eV) |
| --- | --- | --- |
| O=C1CC(OC(F)(F)F)C(=O)[N-]1 | N | 14.371 |
| O=C1C[C-](OC(F)(F)F)C(=O)N1 | C | 15.074 |

### O=C1CC(Oc2ccccc2)C(=O)N1

| ion formed | atom | deprotonation enthalpy (eV) |
| --- | --- | --- |
| O=C1CC(Oc2ccccc2)C(=O)[N-]1 | N | 14.538 |
| O=C1[CH-]C(Oc2ccccc2)C(=O)N1 | C | 15.144 |
| O=C1C[C-](Oc2ccccc2)C(=O)N1 | C | 15.280 |

### O=C1CC([N+](=O)[O-])C(=O)N1

| ion formed | atom | deprotonation enthalpy (eV) |
| --- | --- | --- |
| O=C1C[C-]([N+](=O)[O-])C(=O)N1 | C | 14.129 |
| O=C1CC([N+](=O)[O-])C(=O)[N-]1 | N | 14.164 |
| O=C1[CH-]C([N+](=O)[O-])C(=O)N1 | C | 14.777 |